# Isomers of C9H15FN2O2, calculated (isolated molecules, 298.15 K, ±0.2 kcal/mol)

{"isomer": "C#C[C@@]1(N(C)C)N[C@@H](OC)C[C@H](F)O1", "relative_enthalpy_kcal_per_mol": 0.6}
{"isomer": "C#C[C@@]1(N(C)C)N[C@H](OC)C[C@H](F)O1", "relative_enthalpy_kcal_per_mol": 0.6}
{"isomer": "C#C[C@@]1(N(C)C)N[C@H](OC)C[C@@H](F)O1", "relative_enthalpy_kcal_per_mol": 0.0}
{"isomer": "C#C[C@@]1(N(C)C)N[C@@H](OC)C[C@@H](F)O1", "relative_enthalpy_kcal_per_mol": 4.4}